**Tautomers, computed (isolated molecules, 298.15 K, ±2 kJ/mol)**

tautomer A,tautomer B,ΔH (A to B) (kJ/mol),ΔG (A to B) (kJ/mol)
CC(=O)NC1CCCC(C(N)=O)C1,C=C(O)NC1CCCC(C(=N)O)C1,169,170
CC(=O)NC1CCCC(C(N)=O)C1,CC(O)=NC1CCCC(C(N)=O)C1,61,60
CC(=O)NC1CCCC(C(N)=O)C1,CC(O)=NC1CCCC(C(=N)O)C1,115,112
CC(=O)NC1CCCC(C(N)=O)C1,CC(O)=NC1CCCC(=C(N)O)C1,164,160
CC(=O)NC1CCCC(C)C1,C=C(O)NC1CCCC(C)C1,104,107
CC(=O)NC1CCCC(C)C1,CC(O)=NC1CCCC(C)C1,61,64
CC(=O)NC1CCCC(C=O)C1,CC(O)=NC1CCCC(C=O)C1,56,57
CC(=O)NC1CCCC(C=O)C1,C=C(O)NC1CCCC(=CO)C1,140,139
CC(=O)NC1CCCC(C=O)C1,CC(=O)NC1CCCC(=CO)C1,33,31
CC(=O)NC1CCCC(C=O)C1,C=C(O)NC1CCCC(C=O)C1,111,110
CC(=O)NC1CCCC(C=[N+]=[N-])C1,C=C(O)NC1CCCC(C=[N+]=[N-])C1,109,113
CC(=O)NC1CCCC(C=[N+]=[N-])C1,CC(O)=NC1CCCC(C=[N+]=[N-])C1,54,55